Reaction energies (computed, isolated molecules, 298.15 K, ±1.8 to 4 kJ/mol):

reaction	type	ΔH (kJ/mol)	ΔG (kJ/mol)
NC(CC=O)CCc1ccccc1 + [H][H] (hydrogen) -> NC(CCO)CCc1ccccc1	reverse of the loss of hydrogen from the alcohol	-75.6	-37.0
NC(CCO)CCc1ccc([N+](=O)[O-])cc1 + O (water) -> NC(CCO)CCc1ccccc1 + O[N+](=O)[O-] (nitric acid)	reverse of the nitration of the aromatic ring with nitric acid	118.6	112.4
NC(CCO)CCc1cccc(Cl)c1 + Cl (hydrogen chloride) -> NC(CCO)CCc1ccccc1 + ClCl (chlorine)	reverse of the chlorination of the aromatic ring	123.5	120.2
CCC(N)CCO + Cc1ccccc1 (toluene) -> NC(CCO)CCc1ccccc1 + C (methane)	reverse of the exchange of groups with methane	-12.1	2.4
CCC(N)CCc1ccccc1 + CO (methanol) -> NC(CCO)CCc1ccccc1 + C (methane)	reverse of the exchange of groups with methane	-33.2	-20.8
NC(CCO)CCc1ccccc1Cl + Cl (hydrogen chloride) -> NC(CCO)CCc1ccccc1 + ClCl (chlorine)	reverse of the chlorination of the aromatic ring	125.6	123.6
NC(CCO)CCc1ccccc1[N+](=O)[O-] + O (water) -> NC(CCO)CCc1ccccc1 + O[N+](=O)[O-] (nitric acid)	reverse of the nitration of the aromatic ring with nitric acid	112.8	103.8
C=CC(N)CCc1ccccc1 + O (water) -> NC(CCO)CCc1ccccc1	reverse of the loss of water	-44.5	5.1
NC(CO)CC(F)(F)F + Cl (hydrogen chloride) -> NC(CCl)CC(F)(F)F + O (water)	reverse of the exchange of chlorine for hydroxyl	-17.7	-21.2
NC(Cl)(CCl)CC(F)(F)F + Cl (hydrogen chloride) -> NC(CCl)CC(F)(F)F + ClCl (chlorine)	reverse of the chlorination of a saturated carbon	127.1	121.8
CC(F)(F)F + CC(N)CCl -> NC(CCl)CC(F)(F)F + C (methane)	reverse of the exchange of groups with methane	-0.2	6.6
CC(N)CC(F)(F)F + CCl (chloromethane) -> NC(CCl)CC(F)(F)F + C (methane)	reverse of the exchange of groups with methane	-16.7	-10.9
C=C(N)CC(F)(F)F + Cl (hydrogen chloride) -> NC(CCl)CC(F)(F)F	reverse of the loss of hydrogen chloride	-37.5	7.1
NC(CC(F)(F)F)C(Cl)Cl + Cl (hydrogen chloride) -> NC(CCl)CC(F)(F)F + ClCl (chlorine)	reverse of the chlorination of a saturated carbon	113.4	109.4
CCC1CC1 (ethylcyclopropane) + NCCCl -> NC(CCl)CC1CC1 + C (methane)	reverse of the exchange of groups with methane	-26.9	-16.5
CCCCC(N)CCl -> NC(CCl)CC1CC1 + [H][H] (hydrogen)	reverse of the opening of the three-membered ring with hydrogen	146.3	114.9
NC(CCl)C(Cl)C1CC1 + Cl (hydrogen chloride) -> NC(CCl)CC1CC1 + ClCl (chlorine)	reverse of the chlorination of a saturated carbon	130.8	128.2
NC(CO)CC1CC1 + Cl (hydrogen chloride) -> NC(CCl)CC1CC1 + O (water)	reverse of the exchange of chlorine for hydroxyl	-22.5	-26.1
NC(CCl)CC1(Cl)CC1 + Cl (hydrogen chloride) -> NC(CCl)CC1CC1 + ClCl (chlorine)	reverse of the chlorination of a saturated carbon	127.9	123.1
CC(C)CC(N)CCl -> NC(CCl)CC1CC1 + [H][H] (hydrogen)	reverse of the opening of the three-membered ring with hydrogen	154.8	122.2
CC(N)CC1CC1 + CCl (chloromethane) -> NC(CCl)CC1CC1 + C (methane)	reverse of the exchange of groups with methane	-22.2	-16.5
C=C(N)CC1CC1 + Cl (hydrogen chloride) -> NC(CCl)CC1CC1	reverse of the loss of hydrogen chloride	-39.1	5.4
CCCl (chloroethane) + NCCCl -> NC(CCl)CCl + C (methane)	reverse of the exchange of groups with methane	-23.0	-13.2
C=C(N)CCl + Cl (hydrogen chloride) -> NC(CCl)CCl	reverse of the loss of hydrogen chloride	-39.3	5.5
NC(Cl)(CCl)CCl + Cl (hydrogen chloride) -> NC(CCl)CCl + ClCl (chlorine)	reverse of the chlorination of a saturated carbon	134.8	131.4
NC(CO)CCl + Cl (hydrogen chloride) -> NC(CCl)CCl + O (water)	reverse of the exchange of chlorine for hydroxyl	-18.7	-21.8
CC(N)CCl + CCl (chloromethane) -> NC(CCl)CCl + C (methane)	reverse of the exchange of groups with methane	-17.0	-11.1
NC(CCl)C(Cl)Cl + Cl (hydrogen chloride) -> NC(CCl)CCl + ClCl (chlorine)	reverse of the chlorination of a saturated carbon	114.6	111.9
N#CC(O)CC(N)CF -> NC(CF)CC=O + C#N (hydrogen cyanide)	reverse of the addition of hydrogen cyanide to the carbonyl group	69.2	20.1
NC(CF)CC=NO + O (water) -> NC(CF)CC=O + NO (hydroxylamine)	reverse of the oxime formation	50.9	46.2
CN=CCC(N)CF + O (water) -> NC(CF)CC=O + CN (methylamine)	reverse of the imine formation with methylamine	19.0	13.6
COC(O)CC(N)CF -> NC(CF)CC=O + CO (methanol)	reverse of the addition of methanol to the carbonyl group	61.8	6.2
NC(CF)C(Cl)C=O + Cl (hydrogen chloride) -> NC(CF)CC=O + ClCl (chlorine)	reverse of the chlorination of a saturated carbon	117.9	115.2
NC(CF)CC(=O)O + O (water) -> NC(CF)CC=O + OO (hydrogen peroxide)	reverse of the oxidation of the C(=O)-H group with hydrogen peroxide	373.3	367.4
NC(Cl)(CF)CC=O + Cl (hydrogen chloride) -> NC(CF)CC=O + ClCl (chlorine)	reverse of the chlorination of a saturated carbon	137.5	134.7
CC(N)CC=O + CF (fluoromethane) -> NC(CF)CC=O + C (methane)	reverse of the exchange of groups with methane	-21.6	-17.0
NC(CF)CC(Cl)c1ccccc1 + Cl (hydrogen chloride) -> NC(CF)CCc1ccccc1 + ClCl (chlorine)	reverse of the chlorination of a saturated carbon	127.6	125.0
CC(N)CCc1ccccc1 + CF (fluoromethane) -> NC(CF)CCc1ccccc1 + C (methane)	reverse of the exchange of groups with methane	-25.4	-19.6
NC(CF)CCc1ccc(Cl)cc1 + Cl (hydrogen chloride) -> NC(CF)CCc1ccccc1 + ClCl (chlorine)	reverse of the chlorination of the aromatic ring	124.1	121.2
NC(CF)CCc1cccc([N+](=O)[O-])c1 + O (water) -> NC(CF)CCc1ccccc1 + O[N+](=O)[O-] (nitric acid)	reverse of the nitration of the aromatic ring with nitric acid	128.4	121.0
CCF + NCCCc1ccccc1 -> NC(CF)CCc1ccccc1 + C (methane)	reverse of the exchange of groups with methane	-22.9	-12.8
NC(CF)CCc1ccccc1Cl + Cl (hydrogen chloride) -> NC(CF)CCc1ccccc1 + ClCl (chlorine)	reverse of the chlorination of the aromatic ring	128.6	124.9
NC(CF)CCc1ccccc1[N+](=O)[O-] + O (water) -> NC(CF)CCc1ccccc1 + O[N+](=O)[O-] (nitric acid)	reverse of the nitration of the aromatic ring with nitric acid	121.0	113.3
NC(Cl)(CF)CCc1ccccc1 + Cl (hydrogen chloride) -> NC(CF)CCc1ccccc1 + ClCl (chlorine)	reverse of the chlorination of a saturated carbon	144.3	138.6
CC(N)CF + CF (fluoromethane) -> NC(CF)CF + C (methane)	reverse of the exchange of groups with methane	-19.9	-14.9
CCF + NCCF -> NC(CF)CF + C (methane)	reverse of the exchange of groups with methane	-18.3	-9.2
NC(Cl)(CF)CF + Cl (hydrogen chloride) -> NC(CF)CF + ClCl (chlorine)	reverse of the chlorination of a saturated carbon	136.3	132.7
NC(CF)C(F)Cl + Cl (hydrogen chloride) -> NC(CF)CF + ClCl (chlorine)	reverse of the chlorination of a saturated carbon	131.8	128.7
CNC(=O)CC(N)CO + O (water) -> NC(CO)CC(=O)O + CN (methylamine)	reverse of the condensation of the acid with methylamine	29.1	24.9
CC(N)CC(=O)O + CO (methanol) -> NC(CO)CC(=O)O + C (methane)	reverse of the exchange of groups with methane	-29.8	-19.9
NC(C=O)CC(=O)O + [H][H] (hydrogen) -> NC(CO)CC(=O)O	reverse of the loss of hydrogen from the alcohol	-82.7	-44.6
C=C(N)CC(=O)O + O (water) -> NC(CO)CC(=O)O	reverse of the loss of water	-21.2	26.4
NC(CC(=O)O)C(O)Cl + Cl (hydrogen chloride) -> NC(CO)CC(=O)O + ClCl (chlorine)	reverse of the chlorination of a saturated carbon	144.2	140.8
CCC(=O)O (propionic acid) + NCCO (ethanolamine) -> NC(CO)CC(=O)O + C (methane)	reverse of the exchange of groups with methane	-26.3	-14.6
COC(=O)CC(N)CO + O (water) -> NC(CO)CC(=O)O + CO (methanol)	reverse of the esterification with methanol	20.7	15.4
NC(Cl)(CO)CC(=O)O + Cl (hydrogen chloride) -> NC(CO)CC(=O)O + ClCl (chlorine)	reverse of the chlorination of a saturated carbon	148.5	144.2